# Bonds broken and formed (computed, isolated molecules, 298.15 K, bond dissociation enthalpies in kJ/mol, machine-learned potential, ±2 kJ/mol)

OCCOc1cccc(CO)c1 + water (O) -> OCCOO + benzyl alcohol (OCc1ccccc1)
Broken: O-C in OCCOc1cccc(CO)c1 428.5, O-H in water (O) 496.4
Formed: O-O in OCCOO 185.8, C-H in benzyl alcohol (OCc1ccccc1) 470.7
ΔH = 924.9 - 656.5 = 268.4 kJ/mol

OCCOc1cccc(Cl)c1 + hydrogen chloride (Cl) -> OC(Cl)COc1cccc(Cl)c1 + hydrogen ([H][H])
Broken: C-H in OCCOc1cccc(Cl)c1 400.8, Cl-H in hydrogen chloride (Cl) 431.1
Formed: C-Cl in OC(Cl)COc1cccc(Cl)c1 345.6, H-H in hydrogen ([H][H]) 435.4
ΔH = 831.9 - 781.0 = 50.9 kJ/mol

OCCOc1cccc(F)c1 + water (O) -> OCCOc1cccc(O)c1 + hydrogen fluoride (F)
Broken: C-F in OCCOc1cccc(F)c1 528.9, O-H in water (O) 496.4
Formed: C-O in OCCOc1cccc(O)c1 467.0, F-H in hydrogen fluoride (F) 570.3
ΔH = 1025.3 - 1037.3 = -12.0 kJ/mol

OCOc1cccc(CO)c1 + ammonia (N) -> Nc1cccc(CO)c1 + OCO
Broken: C-O in OCOc1cccc(CO)c1 417.6, N-H in ammonia (N) 448.6
Formed: C-N in Nc1cccc(CO)c1 435.9, O-H in OCO 439.4
ΔH = 866.2 - 875.3 = -9.1 kJ/mol

OCOc1cccc(F)c1 + ammonia (N) -> NCOc1cccc(F)c1 + water (O)
Broken: C-O in OCOc1cccc(F)c1 411.0, N-H in ammonia (N) 448.6
Formed: C-N in NCOc1cccc(F)c1 374.3, O-H in water (O) 496.4
ΔH = 859.6 - 870.7 = -11.1 kJ/mol